## Conformers, computed (isolated molecules, atoms numbered as in the SMILES, hydrogens last, ±0.1 kcal/mol)

### CC[C@H]1[C@H](OC)OC[C@@H]1N[C@H](N)c1cc(/C=N/O)cc(NN)c1

| conformer | shape | relative energy (kcal/mol) |
| --- | --- | --- |
| 1 | C1-C2-C3-C4 173°; C3-C4-O5-C6 -179°; C8-C9-N10-C11 174°; C9-N10-C11-N12 -84°; N10-C11-N12-H39 76° | 0.00 |
| 2 | C1-C2-C3-C4 -178°; C3-C4-O5-C6 178°; C8-C9-N10-C11 72°; C9-N10-C11-N12 179°; N10-C11-N12-H39 178° | 0.17 |
| 3 | C1-C2-C3-C4 -58°; C3-C4-O5-C6 -178°; C8-C9-N10-C11 171°; C9-N10-C11-N12 -70°; N10-C11-N12-H39 179° | 0.67 |
| 4 | C1-C2-C3-C4 172°; C3-C4-O5-C6 83°; C8-C9-N10-C11 172°; C9-N10-C11-N12 -70°; N10-C11-N12-H39 -63° | 2.65 |
| 5 | C1-C2-C3-C4 -65°; C3-C4-O5-C6 177°; C8-C9-N10-C11 84°; C9-N10-C11-N12 -71°; N10-C11-N12-H39 179° | 3.74 |

### CC[C@H]1[C@@H](OC)OC[C@H]1N[C@H](N)c1cc(/C=N\O)cc(NN)c1

| conformer | shape | relative energy (kcal/mol) |
| --- | --- | --- |
| 1 | C1-C2-C3-C4 63°; C3-C4-O5-C6 -178°; C8-C9-N10-C11 -71°; C9-N10-C11-N12 -68°; N10-C11-N12-H39 -64°; hydrogen bond N10-H···O5 2.26 Å | 0.00 |
| 2 | C1-C2-C3-C4 63°; C3-C4-O5-C6 -179°; C8-C9-N10-C11 -70°; C9-N10-C11-N12 -73°; N10-C11-N12-H39 -178°; hydrogen bond N10-H···O5 2.24 Å | 1.07 |
| 3 | C1-C2-C3-C4 64°; C3-C4-O5-C6 178°; C8-C9-N10-C11 -67°; C9-N10-C11-N12 -158°; N10-C11-N12-H39 -78°; hydrogen bond N10-H···O5 2.20 Å | 2.79 |
| 4 | C1-C2-C3-C4 65°; C3-C4-O5-C6 -180°; C8-C9-N10-C11 -87°; C9-N10-C11-N12 55°; N10-C11-N12-H39 64° | 3.35 |
| 5 | C1-C2-C3-C4 168°; C3-C4-O5-C6 -178°; C8-C9-N10-C11 46°; C9-N10-C11-N12 -111°; N10-C11-N12-H39 -162° | 5.14 |